**Reaction enthalpies from bond strengths, calculated (gas phase, 298.15 K, bond dissociation enthalpies in kJ/mol, machine-learned potential, ±2 kJ/mol)**

CSC(N)C(=O)NCS + F → CSC(N)F + O=CNCS
Broken: C-C in CSC(N)C(=O)NCS 338.9, F-H in F 570.3
Formed: C-F in CSC(N)F 457.9, C-H in O=CNCS 397.5
ΔH = 909.2 - 855.4 = 53.8 kJ/mol